**Electron affinities of radicals, computed (isolated molecules, 298.15 K, ±0.6 kcal/mol)**

{"radical": "[CH2]C(=O)Nc1scnc1C(=O)c1ncncn1", "anion": "[CH2-]C(=O)Nc1scnc1C(=O)c1ncncn1", "electron_affinity_kcal_per_mol": 62.5}
{"radical": "[CH2]C(=O)CC(=O)c1cccc(N(C)C)c1", "anion": "[CH2-]C(=O)CC(=O)c1cccc(N(C)C)c1", "electron_affinity_kcal_per_mol": 54.5}
{"radical": "CC(=O)[CH]C(=O)c1cccc(N(C)C)c1", "anion": "CC(=O)[CH-]C(=O)c1cccc(N(C)C)c1", "electron_affinity_kcal_per_mol": 66.8}